Computed conformers (gas phase, atoms numbered as in the SMILES, hydrogens last, from a machine-learned potential, ±0.004 eV):

CC(=O)N[C@H]1CN1c1ccc(F)cc1:

| conformer | shape | ΔE (eV) |
| --- | --- | --- |
| 1 | C1-C2-N4-C5 -178°; C2-N4-C5-C6 110°; C6-N7-C8-C9 55° | 0.000 |
| 2 | C1-C2-N4-C5 175°; C2-N4-C5-C6 -165°; C6-N7-C8-C9 139° | 0.004 |
| 3 | C1-C2-N4-C5 8°; C2-N4-C5-C6 89°; C6-N7-C8-C9 -130° | 0.089 |
| 4 | C1-C2-N4-C5 -4°; C2-N4-C5-C6 -147°; C6-N7-C8-C9 -121° | 0.091 |

CNc1nc(F)nn1CCN[C@H]1CCC[C@@H]1P(C)C:

| conformer | shape | ΔE (eV) |
| --- | --- | --- |
| 1 | C1-N2-C3-N4 0°; N7-N8-C9-C10 -86°; N8-C9-C10-N11 -64°; C9-C10-N11-C12 133°; C10-N11-C12-C13 167° | 0.000 |
| 2 | C1-N2-C3-N4 -4°; N7-N8-C9-C10 -78°; N8-C9-C10-N11 -58°; C9-C10-N11-C12 97°; C10-N11-C12-C13 54° | 0.018 |
| 3 | C1-N2-C3-N4 9°; N7-N8-C9-C10 -103°; N8-C9-C10-N11 -71°; C9-C10-N11-C12 -100°; C10-N11-C12-C13 69°; hydrogen bond N2-H···N11 2.09 Å | 0.062 |
| 4 | C1-N2-C3-N4 6°; N7-N8-C9-C10 -91°; N8-C9-C10-N11 -66°; C9-C10-N11-C12 127°; C10-N11-C12-C13 -68°; hydrogen bond N2-H···N11 2.21 Å | 0.068 |
| 5 | C1-N2-C3-N4 -10°; N7-N8-C9-C10 -25°; N8-C9-C10-N11 75°; C9-C10-N11-C12 176°; C10-N11-C12-C13 167°; hydrogen bond N11-H···N7 2.23 Å | 0.235 |

CSc1ccc(P(C)(C)=O)cc1:

| conformer | shape | ΔE (eV) |
| --- | --- | --- |
| 1 | C1-S2-C3-C4 1°; C5-C6-P7-C8 -127° | 0.000 |
| 2 | C1-S2-C3-C4 0°; C5-C6-P7-C8 -57° | 0.012 |

O=C(F)c1nn[nH]c1O/C=N/O:

| conformer | shape | ΔE (eV) |
| --- | --- | --- |
| 1 | O1-C2-C4-N5 -180°; N7-C8-O9-C10 -1°; C8-O9-C10-N11 1°; C10-N11-O12-H15 -179°; hydrogen bond N7-H···N11 2.11 Å | 0.000 |
| 2 | O1-C2-C4-N5 0°; N7-C8-O9-C10 0°; C8-O9-C10-N11 0°; C10-N11-O12-H15 -180°; hydrogen bond N7-H···N11 2.09 Å | 0.031 |
| 3 | O1-C2-C4-N5 -179°; N7-C8-O9-C10 -119°; C8-O9-C10-N11 16°; C10-N11-O12-H15 176° | 0.090 |
| 4 | O1-C2-C4-N5 -178°; N7-C8-O9-C10 -144°; C8-O9-C10-N11 -169°; C10-N11-O12-H15 -178° | 0.154 |

CC(=O)N[C@H](N)C(=O)NCCc1ccccc1:

| conformer | shape | ΔE (eV) |
| --- | --- | --- |
| 1 | C1-C2-N4-C5 -172°; C2-N4-C5-N6 -69°; N4-C5-N6-H23 -51°; N4-C5-C7-O8 -22°; C5-C7-N9-C10 178° | 0.000 |
| 2 | C1-C2-N4-C5 171°; C2-N4-C5-N6 -156°; N4-C5-N6-H23 119°; N4-C5-C7-O8 115°; C5-C7-N9-C10 177°; hydrogen bond N6-H···O8 2.08 Å; hydrogen bond N9-H···O3 1.92 Å | 0.030 |
| 3 | C1-C2-N4-C5 171°; C2-N4-C5-N6 -156°; N4-C5-N6-H23 -124°; N4-C5-C7-O8 118°; C5-C7-N9-C10 179°; hydrogen bond N6-H···O8 2.08 Å; hydrogen bond N9-H···O3 1.92 Å | 0.039 |
| 4 | C1-C2-N4-C5 164°; C2-N4-C5-N6 67°; N4-C5-N6-H23 -50°; N4-C5-C7-O8 -33°; C5-C7-N9-C10 177°; hydrogen bond N6-H···O3 2.20 Å | 0.133 |
| 5 | C1-C2-N4-C5 179°; C2-N4-C5-N6 -156°; N4-C5-N6-H23 -83°; N4-C5-C7-O8 100°; C5-C7-N9-C10 174°; hydrogen bond N9-H···O3 2.09 Å | 0.139 |

N#Cc1c(/C=N/[C@H]2Cc3nsnc32)cc(C(F)F)c(N)c1F:

| conformer | shape | ΔE (eV) |
| --- | --- | --- |
| 1 | C3-C4-C5-N6 -178°; C5-N6-C7-C8 -117°; C14-C15-C16-F17 123°; C15-C19-N20-H29 171° | 0.000 |
| 2 | C3-C4-C5-N6 178°; C5-N6-C7-C8 136°; C14-C15-C16-F17 5°; C15-C19-N20-H29 37° | 0.030 |
| 3 | C3-C4-C5-N6 176°; C5-N6-C7-C8 135°; C14-C15-C16-F17 -124°; C15-C19-N20-H29 -37° | 0.033 |
| 4 | C3-C4-C5-N6 -12°; C5-N6-C7-C8 -121°; C14-C15-C16-F17 5°; C15-C19-N20-H29 36° | 0.057 |
| 5 | C3-C4-C5-N6 -7°; C5-N6-C7-C8 -119°; C14-C15-C16-F17 -123°; C15-C19-N20-H29 -37° | 0.057 |